Calculated bond strengths (gas phase, 298.15 K, ±1.9 kJ/mol)

**C=CCC(N)CSC**

| bond | radicals formed | bond dissociation enthalpy (kJ/mol) |
| --- | --- | --- |
| C-H | [CH]=CCC(N)CSC + [H] | 467.4 |
| C-H | C=[C]CC(N)CSC + [H] | 450.3 |
| N-H | C=CCC([NH])CSC + [H] | 421.6 |
| C-C | [CH]=C + [CH2]C(N)CSC | 421.2 |
| C-H | [CH2]SCC(N)CC=C + [H] | 393.0 |
| C-H | C=CCC(N)[CH]SC + [H] | 391.8 |
| C-H | C=CC[C](N)CSC + [H] | 376.1 |
| C-N | C=CC[CH]CSC + [NH2] | 359.5 |
| C-H | C=C[CH]C(N)CSC + [H] | 357.9 |
| C-C | C=CC[CH]N + [CH2]SC | 315.5 |
| C-S | [CH2]C(N)CC=C + C[S] | 312.4 |
| C-S | C=CCC(N)C[S] + [CH3] | 304.1 |
| C-C | [CH2]C=C + CSC[CH]N | 279.0 |

**C=CCC(N)[N+](=O)[O-]**

| bond | radicals formed | bond dissociation enthalpy (kJ/mol) |
| --- | --- | --- |
| C-H | [CH]=CCC(N)[N+](=O)[O-] + [H] | 466.6 |
| C-H | C=[C]CC(N)[N+](=O)[O-] + [H] | 455.2 |
| N-H | C=CCC([NH])[N+](=O)[O-] + [H] | 435.0 |
| C-C | [CH]=C + [CH2]C(N)[N+](=O)[O-] | 427.3 |
| C-N | C=CC[CH][N+](=O)[O-] + [NH2] | 373.5 |
| C-H | C=C[CH]C(N)[N+](=O)[O-] + [H] | 368.5 |
| C-H | C=CC[C](N)[N+](=O)[O-] + [H] | 352.4 |
| C-C | [CH2]C=C + N[CH][N+](=O)[O-] | 262.3 |
| C-N | C=CC[CH]N + O=[N+][O-] | 249.9 |

**C=CCCC(N)C#N**

| bond | radicals formed | bond dissociation enthalpy (kJ/mol) |
| --- | --- | --- |
| C-C | C=CCC[CH]N + [C]#N | 474.7 |
| C-H | [CH]=CCCC(N)C#N + [H] | 467.1 |
| C-H | C=[C]CCC(N)C#N + [H] | 451.7 |
| N-H | C=CCCC([NH])C#N + [H] | 428.8 |
| C-C | [CH]=C + [CH2]CC(N)C#N | 422.2 |
| C-H | C=CC[CH]C(N)C#N + [H] | 422.0 |
| C-H | C=C[CH]CC(N)C#N + [H] | 357.7 |
| C-H | C=CCC[C](N)C#N + [H] | 351.6 |
| C-N | C=CCC[CH]C#N + [NH2] | 328.7 |
| C-C | [CH2]C=C + [CH2]C(N)C#N | 323.5 |
| C-C | [CH2]CC=C + N#C[CH]N | 315.2 |

**C=CCCC(N)SC**

| bond | radicals formed | bond dissociation enthalpy (kJ/mol) |
| --- | --- | --- |
| C-H | [CH]=CCCC(N)SC + [H] | 466.6 |
| C-H | C=[C]CCC(N)SC + [H] | 450.7 |
| C-C | [CH]=C + [CH2]CC(N)SC | 422.8 |
| N-H | C=CCCC([NH])SC + [H] | 419.4 |
| C-H | C=CC[CH]C(N)SC + [H] | 412.9 |
| C-H | [CH2]SC(N)CCC=C + [H] | 390.0 |
| C-H | C=CCC[C](N)SC + [H] | 378.3 |
| C-H | C=C[CH]CC(N)SC + [H] | 358.2 |
| C-N | C=CCC[CH]SC + [NH2] | 340.6 |
| C-C | [CH2]CC=C + CS[CH]N | 339.2 |
| C-C | [CH2]C=C + [CH2]C(N)SC | 312.9 |
| C-S | C=CCCC(N)[S] + [CH3] | 305.6 |
| C-S | C=CCC[CH]N + C[S] | 284.6 |